**Tautomers, calculated (gas phase, 298.15 K, from a machine-learned potential, ±2 kJ/mol)**

tautomer A	tautomer B	ΔH (A to B) (kJ/mol)	ΔG (A to B) (kJ/mol)
CC(=O)NC1CCCC(C2CC2)O1	C=C(O)NC1CCCC(C2CC2)O1	96.0	101.1
CC(=O)NC1CCCC(C2CC2)O1	CC(O)=NC1CCCC(C2CC2)O1	39.3	44.3